Enthalpies of homolysis of COCOC1(S(C)(=O)=O)CCC(C)(O)C1N, calculated (isolated molecules, 298.15 K, some bonds left out, ±0.03 eV):

bond: radicals formed | enthalpy of homolysis (eV)
C-O: methyl radical ([CH3]) + CC1(O)CCC(OC[O])(S(C)(=O)=O)C1N | 3.580
C-O: methoxy radical (C[O]) + [CH2]OC1(S(C)(=O)=O)CCC(C)(O)C1N | 3.898
C-O: COC[O] + CC1(O)CC[C](S(C)(=O)=O)C1N | 3.596
C-S: COCO[C]1CCC(C)(O)C1N + C[S](=O)=O | 2.917
C-S: COCOC1([S](=O)=O)CCC(C)(O)C1N + methyl radical ([CH3]) | 3.008
C-C: COCOC1(S(C)(=O)=O)CC[C](O)C1N + methyl radical ([CH3]) | 3.887
C-O: COCOC1(S(C)(=O)=O)CC[C](C)C1N + hydroxyl radical ([OH]) | 4.263
C-N: COCOC1(S(C)(=O)=O)[CH]C(C)(O)CC1 + amino radical ([NH2]) | 3.728
C-H: [CH2]OCOC1(S(C)(=O)=O)CCC(C)(O)C1N + hydrogen atom ([H]) | 4.238
C-H: CO[CH]OC1(S(C)(=O)=O)CCC(C)(O)C1N + hydrogen atom ([H]) | 4.244
C-H: [CH2]S(=O)(=O)C1(OCOC)CCC(C)(O)C1N + hydrogen atom ([H]) | 4.521
C-H: COCOC1(S(C)(=O)=O)[CH]CC(C)(O)C1N + hydrogen atom ([H]) | 4.182
C-H: COCOC1(S(C)(=O)=O)C[CH]C(C)(O)C1N + hydrogen atom ([H]) | 4.260
C-H: [CH2]C1(O)CCC(OCOC)(S(C)(=O)=O)C1N + hydrogen atom ([H]) | 4.443
O-H: COCOC1(S(C)(=O)=O)CCC(C)([O])C1N + hydrogen atom ([H]) | 4.696
C-H: COCOC1(S(C)(=O)=O)CCC(C)(O)[C]1N + hydrogen atom ([H]) | 3.922
N-H: COCOC1(S(C)(=O)=O)CCC(C)(O)C1[NH] + hydrogen atom ([H]) | 4.455